Computed tautomeric equilibria (isolated molecules, 298.15 K, machine-learned potential, ±2 kJ/mol)

tautomer A: tautomer B, ΔH (A to B) (kJ/mol), ΔG (A to B) (kJ/mol)
- O=C(O)CCC(Br)=CO: O=CC(Br)CCC(=O)O, -23.0, -26.5
- O=CC(Br)CC=C(O)O: O=CC(Br)CCC(=O)O, -89.0, -92.0
- OC=C(Br)CC=C(O)O: O=CC(Br)CCC(=O)O, -131.6, -131.9
- C=Cc1cc(C=O)cc(NC(=C)O)c1: C=Cc1cc(C=O)cc(NC(C)=O)c1, -103.7, -105.8
- C=Cc1cc(C=O)cc(N=C(C)O)c1: C=Cc1cc(C=O)cc(NC(C)=O)c1, -43.5, -45.4
- C=C(O)CS(=O)(=O)NCF: CC(=O)CS(=O)(=O)NCF, -48.9, -50.1
- CC(O)=CS(=O)(=O)NCF: CC(=O)CS(=O)(=O)NCF, -17.6, -19.0
- C=CCC=C(O)N(C)Cc1cccs1: C=CCCC(=O)N(C)Cc1cccs1, -99.4, -100.9
- CCCCCCC=C(O)OC: CCCCCCCC(=O)OC, -113.2, -115.7
- CC#CC=C(O)Cl: CC#CCC(=O)Cl, -50.5, -52.3
- O=C1OC(O)=CC1Br: O=C1CC(Br)C(=O)O1, -78.7, -77.7
- O=C1CC(Br)=C(O)O1: O=C1CC(Br)C(=O)O1, -80.6, -80.2
- O=[N+]([O-])c1ccc(C2C=C(O)OC2)cc1: O=C1CC(c2ccc([N+](=O)[O-])cc2)CO1, -93.0, -91.7
- C[Si](C)(C)OC=CC(=N)O: C[Si](C)(C)OC=CC(N)=O, -47.0, -48.9
- S=c1ccnc(Oc2ccccc2)[nH]1: Sc1ccnc(Oc2ccccc2)n1, -0.3, -1.6
- S=c1cc[nH]c(Oc2ccccc2)n1: Sc1ccnc(Oc2ccccc2)n1, -37.8, -37.3
- C=C(O)OC(S)N=C(O)c1ccccc1: CC(=O)OC(S)NC(=O)c1ccccc1, -158.7, -160.9
- CC(=O)OC(S)N=C(O)c1ccccc1: CC(=O)OC(S)NC(=O)c1ccccc1, -41.5, -43.4
- C=C(O)OC(S)NC(=O)c1ccccc1: CC(=O)OC(S)NC(=O)c1ccccc1, -112.1, -113.5
- Cc1ccc(=O)[nH]c1: Cc1ccc(O)nc1, -3.9, -4.6